**Calculated conformers (isolated molecules, atoms numbered as in the SMILES, hydrogens last, ±0.4 kJ/mol)**

O=C(/C=C/CF)CCc1ccccc1

conformer: shape | energy above the lowest (kJ/mol)
1: O1-C2-C3-C4 1°; C3-C4-C5-F6 1°; O1-C2-C7-C8 -1°; C2-C7-C8-C9 -180°; C7-C8-C9-C10 -82° | 0.00
2: O1-C2-C3-C4 179°; C3-C4-C5-F6 -1°; O1-C2-C7-C8 -2°; C2-C7-C8-C9 179°; C7-C8-C9-C10 82° | 2.54
3: O1-C2-C3-C4 -3°; C3-C4-C5-F6 1°; O1-C2-C7-C8 -68°; C2-C7-C8-C9 -62°; C7-C8-C9-C10 -83° | 2.67
4: O1-C2-C3-C4 -179°; C3-C4-C5-F6 -1°; O1-C2-C7-C8 -19°; C2-C7-C8-C9 -74°; C7-C8-C9-C10 -84° | 2.86
5: O1-C2-C3-C4 -179°; C3-C4-C5-F6 -1°; O1-C2-C7-C8 -16°; C2-C7-C8-C9 -77°; C7-C8-C9-C10 -86° | 2.89

OCC[C@H]1CCC[C@H](F)C1

1: H11-O1-C2-C3 177°; O1-C2-C3-C4 56°; C2-C3-C4-C5 61°; C3 on C4 axial; F9 on C8 equatorial | 0.00
2: H11-O1-C2-C3 64°; O1-C2-C3-C4 55°; C2-C3-C4-C5 62°; C3 on C4 axial; F9 on C8 equatorial | 0.98
3: H11-O1-C2-C3 72°; O1-C2-C3-C4 -60°; C2-C3-C4-C5 176°; C3 on C4 axial; F9 on C8 equatorial | 1.89
4: H11-O1-C2-C3 -171°; O1-C2-C3-C4 -69°; C2-C3-C4-C5 -46°; C3 on C4 axial; F9 on C8 equatorial | 15.75
5: H11-O1-C2-C3 61°; O1-C2-C3-C4 57°; C2-C3-C4-C5 58° | 16.08

O=C[C@H](O)[C@H](O)CO

1: O1-C2-C3-O4 2°; C2-C3-O4-H11 4°; C2-C3-C5-O6 67°; C3-C5-O6-H13 45°; C3-C5-C7-O8 69°; hydrogen bond O4-H···O1 1.98 Å; hydrogen bond O6-H···O4 2.21 Å | 0.00
2: O1-C2-C3-O4 -1°; C2-C3-O4-H11 2°; C2-C3-C5-O6 -58°; C3-C5-O6-H13 -86°; C3-C5-C7-O8 69°; hydrogen bond O4-H···O1 2.01 Å; hydrogen bond O6-H···O8 2.15 Å | 4.03
3: O1-C2-C3-O4 0°; C2-C3-O4-H11 1°; C2-C3-C5-O6 -60°; C3-C5-O6-H13 -165°; C3-C5-C7-O8 175°; hydrogen bond O4-H···O1 2.02 Å; hydrogen bond O6-H···O8 2.20 Å | 4.75
4: O1-C2-C3-O4 0°; C2-C3-O4-H11 0°; C2-C3-C5-O6 -67°; C3-C5-O6-H13 177°; C3-C5-C7-O8 -77°; hydrogen bond O4-H···O1 2.00 Å; hydrogen bond O8-H···O4 2.03 Å | 8.14
5: O1-C2-C3-O4 0°; C2-C3-O4-H11 1°; C2-C3-C5-O6 -59°; C3-C5-O6-H13 165°; C3-C5-C7-O8 63°; hydrogen bond O4-H···O1 2.02 Å | 10.52

N#CC[C@H](O)[C@@H](O)C[N+](=O)[O-]

1: C2-C3-C4-O5 -173°; C3-C4-O5-H15 -76°; C3-C4-C6-O7 66°; C4-C6-O7-H17 177°; C4-C6-C8-N9 174°; hydrogen bond O5-H···O7 2.21 Å; hydrogen bond O7-H···O11 2.02 Å | 0.00
2: C2-C3-C4-O5 -175°; C3-C4-O5-H15 161°; C3-C4-C6-O7 75°; C4-C6-O7-H17 33°; C4-C6-C8-N9 -63°; hydrogen bond O5-H···O11 1.97 Å; hydrogen bond O7-H···O5 2.09 Å | 7.20